Bonds broken and formed, calculated (gas phase, 298.15 K, bond dissociation enthalpies in kcal/mol, ±0.5 kcal/mol)

O=C1OCC(c2cccs2)C1[N+](=O)[O-] + ClCl → Clc1cccs1 + O=C1OCC(Cl)C1[N+](=O)[O-]
Broken: C-C in O=C1OCC(c2cccs2)C1[N+](=O)[O-] 106.8, Cl-Cl in ClCl 57.8
Formed: C-Cl in Clc1cccs1 97.8, C-Cl in O=C1OCC(Cl)C1[N+](=O)[O-] 80.2
ΔH = 164.6 - 178.0 = -13.4 kcal/mol

O=C1OCCC1CO + Br → O=C1OC(Br)CC1CO + [H][H]
Broken: C-H in O=C1OCCC1CO 97.7, Br-H in Br 87.2
Formed: C-Br in O=C1OC(Br)CC1CO 69.0, H-H in [H][H] 104.1
ΔH = 184.9 - 173.1 = 11.8 kcal/mol

O=C1OCCC1O + C → CC1CC(O)C(=O)O1 + [H][H]
Broken: C-H in O=C1OCCC1O 98.0, C-H in C 104.7
Formed: C-C in CC1CC(O)C(=O)O1 91.1, H-H in [H][H] 104.1
ΔH = 202.7 - 195.2 = 7.5 kcal/mol